Isomers of C10H10O2S (calculated, gas phase, 298.15 K, ±1 kJ/mol)

isomer: relative enthalpy (kJ/mol)
- C=CCC(=O)/C=C(\O)c1cccs1: 0.0
- C=CCC(=O)/C=C(/O)c1cccs1: 57.8